**Geometry, computed (isolated molecules, Å, at the energy minimum)**

31
C10H12ClN3O4S
H 1.846 2.369 -0.514
C 0.418 0.078 -0.258
C -0.140 -2.308 -1.232
H 2.553 0.377 -2.183
C -0.555 0.778 0.698
H 2.998 2.031 0.588
H 2.129 -0.103 1.013
H 0.140 3.088 2.233
O -2.730 0.483 1.584
C 1.873 0.426 0.094
O -0.607 2.711 -0.702
H -1.604 2.833 2.246
H -0.276 0.604 1.736
C 0.244 -1.412 -0.203
N 0.261 -3.348 0.657
H 0.194 0.434 -1.264
C -0.107 -3.547 -0.618
N 2.039 1.841 0.329
C -0.513 -1.997 -2.609
H -0.547 -0.923 -2.854
C -0.768 3.176 1.637
Cl -0.444 -5.101 -1.197
H 0.379 -4.048 1.368
H -3.619 0.180 1.358
S 3.030 -0.306 -1.133
O -0.780 -2.833 -3.445
O -2.392 -0.211 -0.521
C -0.623 2.295 0.433
N 0.484 -2.046 0.937
H -0.916 4.206 1.331
C -1.967 0.274 0.491

Structure: CC(=O)[C@@H](C(=O)O)[C@H](c1n[nH]c(Cl)c1C=O)[C@H](N)S

22
C8H7ClN2O4
N -1.215 -1.182 -0.992
H 0.680 -3.119 0.181
H 2.587 1.494 0.374
Cl -1.991 1.944 -0.956
C -0.267 -3.311 0.684
C -0.858 -0.791 0.410
H -0.141 -4.059 1.460
O -2.357 -1.571 -1.165
O 1.467 -0.614 0.883
C 0.482 -0.057 0.430
H 2.511 3.856 -0.530
C -0.771 -2.044 1.301
C 0.357 3.402 -0.895
C -0.336 2.211 -0.620
H -0.979 -3.669 -0.061
H -0.052 4.293 -1.336
O -1.088 -1.925 2.457
N 1.767 1.943 0.002
C 1.663 3.196 -0.494
H -1.673 -0.169 0.768
C 0.555 1.303 -0.057
O -0.340 -1.130 -1.843

Structure: CC(=O)[C@@H](C(=O)c1[nH]ccc1Cl)[N+](=O)[O-]